Calculated enthalpies of isomers (gas phase, 298.15 K):

C13H19F3N4OS (±0.9 kcal/mol):

| isomer | relative enthalpy (kcal/mol) |
| --- | --- |
| Cc1nncn1[C@@H](C)[C@@]1(OC(F)(F)F)CCC[C@@H]2CNS[C@H]21 | 0.0 |
| CC(C)[C@@H]1CNC[C@@H](CSc2nncnc2OC(F)(F)F)C1 | 10.4 |

C11H15N5O2S (±0.8 kcal/mol):

| isomer | relative enthalpy (kcal/mol) |
| --- | --- |
| CN(C)c1cccc(Cc2cnc(S(N)(=O)=O)[nH]2)n1 | 0.0 |
| N[C@@H]1CO[C@@H]2C[C@H](C(=O)Nc3cnncn3)CS[C@H]12 | 16.4 |
| O=C(N[C@@]12CCN[C@@]13NC[C@H]3NCO2)c1ccns1 | 22.5 |
| CC(C)n1nnc(C#N)c1CS[C@@H]1CC[C@@H]1[N+](=O)[O-] | 95.7 |

C5H4F2N2 (±0.4 kcal/mol):

| isomer | relative enthalpy (kcal/mol) |
| --- | --- |
| FC(F)c1cncnc1 | 0.0 |
| FC(F)c1cnccn1 | 2.6 |
| N#CC[C@@H](C#N)C(F)F | 6.8 |
| FC(F)c1ccnnc1 | 21.9 |

C6H8O2 (±0.18 kcal/mol):

| isomer | relative enthalpy (kcal/mol) |
| --- | --- |
| C#C[C@@H](O)C[C@H]1CO1 | 0.0 |
| C#C[C@@H](O)C[C@@H]1CO1 | 0.7 |

C15H19F2NO2 (±0.3 kcal/mol):

| isomer | relative enthalpy (kcal/mol) |
| --- | --- |
| Cc1conc1C#C[C@]1(CCO)CC[C@H](C(F)F)CC1 | 0.0 |
| Cc1conc1C#C[C@]1(CCO)CC[C@@H](C(F)F)CC1 | 2.3 |

C12H11N3 (±0.2 kcal/mol):

| isomer | relative enthalpy (kcal/mol) |
| --- | --- |
| Nc1cc(/C=N/c2ccccc2)ccn1 | 0.0 |
| Nc1cc(/C=N\c2ccccc2)ccn1 | 4.3 |